Computed conformers (gas phase, atoms numbered as in the SMILES, hydrogens last, from a machine-learned potential, ±0.4 kJ/mol)

**O=NO[C@@H]1C[C@H](O)CO1**

{"conformer": "1", "shape": "O1-N2-O3-C4 -174°; N2-O3-C4-C5 -161°; C5-C6-O7-H14 -49°; hydrogen bond O7-H···O3 2.16 Å", "relative_energy_kj_per_mol": 0.00}
{"conformer": "2", "shape": "O1-N2-O3-C4 -175°; N2-O3-C4-C5 -158°; C5-C6-O7-H14 169°", "relative_energy_kj_per_mol": 11.51}
{"conformer": "3", "shape": "O1-N2-O3-C4 177°; N2-O3-C4-C5 55°; C5-C6-O7-H14 -47°; hydrogen bond O7-H···N2 2.11 Å", "relative_energy_kj_per_mol": 13.12}
{"conformer": "4", "shape": "O1-N2-O3-C4 -176°; N2-O3-C4-C5 -155°; C5-C6-O7-H14 -173°", "relative_energy_kj_per_mol": 13.39}

**O=P(O)(O)[C@@H]1C[C@@H](C(F)(F)F)CO1**

{"conformer": "1", "shape": "O1-P2-O3-H14 74°; O1-P2-O4-H15 6°; O1-P2-C5-C6 38°; C6-C7-C8-F9 175°", "relative_energy_kj_per_mol": 0.00}
{"conformer": "2", "shape": "O1-P2-O3-H14 -16°; O1-P2-O4-H15 -168°; O1-P2-C5-C6 -74°; C6-C7-C8-F9 57°; hydrogen bond O4-H···O13 2.24 Å", "relative_energy_kj_per_mol": 3.72}
{"conformer": "3", "shape": "O1-P2-O3-H14 -170°; O1-P2-O4-H15 -15°; O1-P2-C5-C6 -68°; C6-C7-C8-F9 175°", "relative_energy_kj_per_mol": 4.44}
{"conformer": "4", "shape": "O1-P2-O3-H14 15°; O1-P2-O4-H15 172°; O1-P2-C5-C6 -46°; C6-C7-C8-F9 58°; hydrogen bond O4-H···O13 2.28 Å", "relative_energy_kj_per_mol": 8.54}
{"conformer": "5", "shape": "O1-P2-O3-H14 -16°; O1-P2-O4-H15 -22°; O1-P2-C5-C6 -175°; C6-C7-C8-F9 175°", "relative_energy_kj_per_mol": 9.51}

**O=P(O)(O)O[C@@H]1C[C@@H](O)CO1**

{"conformer": "1", "shape": "O1-P2-O3-H12 75°; O1-P2-O4-H13 -13°; O1-P2-O5-C6 -52°; P2-O5-C6-C7 83°; C7-C8-O9-H18 174°; hydrogen bond O3-H···O11 2.10 Å", "relative_energy_kj_per_mol": 0.00}
{"conformer": "2", "shape": "O1-P2-O3-H12 76°; O1-P2-O4-H13 -12°; O1-P2-O5-C6 -52°; P2-O5-C6-C7 82°; C7-C8-O9-H18 -66°; hydrogen bond O3-H···O11 2.10 Å", "relative_energy_kj_per_mol": 0.90}
{"conformer": "3", "shape": "O1-P2-O3-H12 -11°; O1-P2-O4-H13 76°; O1-P2-O5-C6 -53°; P2-O5-C6-C7 84°; C7-C8-O9-H18 70°; hydrogen bond O4-H···O11 2.11 Å", "relative_energy_kj_per_mol": 2.55}
{"conformer": "4", "shape": "O1-P2-O3-H12 -16°; O1-P2-O4-H13 148°; O1-P2-O5-C6 178°; P2-O5-C6-C7 179°; C7-C8-O9-H18 -82°; hydrogen bond O4-H···O11 1.84 Å", "relative_energy_kj_per_mol": 4.15}
{"conformer": "5", "shape": "O1-P2-O3-H12 172°; O1-P2-O4-H13 72°; O1-P2-O5-C6 -50°; P2-O5-C6-C7 83°; C7-C8-O9-H18 70°; hydrogen bond O4-H···O11 2.16 Å", "relative_energy_kj_per_mol": 5.63}

**O=[N+]([O-])[C@@H]1C[C@@H](CO)CO1**

{"conformer": "1", "shape": "O1-N2-C4-C5 89°; C5-C6-C7-O8 56°; C6-C7-O8-H17 176°", "relative_energy_kj_per_mol": 0.00}
{"conformer": "2", "shape": "O1-N2-C4-C5 88°; C5-C6-C7-O8 49°; C6-C7-O8-H17 54°; hydrogen bond O8-H···O10 2.28 Å", "relative_energy_kj_per_mol": 1.26}
{"conformer": "3", "shape": "O1-N2-C4-C5 92°; C5-C6-C7-O8 -62°; C6-C7-O8-H17 -177°", "relative_energy_kj_per_mol": 1.87}
{"conformer": "4", "shape": "O1-N2-C4-C5 94°; C5-C6-C7-O8 180°; C6-C7-O8-H17 -177°", "relative_energy_kj_per_mol": 2.59}
{"conformer": "5", "shape": "O1-N2-C4-C5 -88°; C5-C6-C7-O8 -62°; C6-C7-O8-H17 178°", "relative_energy_kj_per_mol": 3.25}

**O=[N+]([O-])[C@@H]1C[C@@H](c2ccccc2)CO1**

{"conformer": "1", "shape": "O1-N2-C4-C5 92°; C5-C6-C7-C8 57°", "relative_energy_kj_per_mol": 0.00}
{"conformer": "2", "shape": "O1-N2-C4-C5 96°; C5-C6-C7-C8 66°", "relative_energy_kj_per_mol": 4.67}
{"conformer": "3", "shape": "O1-N2-C4-C5 -85°; C5-C6-C7-C8 154°", "relative_energy_kj_per_mol": 4.75}
{"conformer": "4", "shape": "O1-N2-C4-C5 -84°; C5-C6-C7-C8 84°", "relative_energy_kj_per_mol": 4.77}
{"conformer": "5", "shape": "O1-N2-C4-C5 -85°; C5-C6-C7-C8 49°", "relative_energy_kj_per_mol": 5.15}

**O=[N+]([O-])[C@@H]1CO[C@H](Br)C1**

{"conformer": "1", "shape": "O1-N2-C4-C5 149°", "relative_energy_kj_per_mol": 0.00}
{"conformer": "2", "shape": "O1-N2-C4-C5 77°", "relative_energy_kj_per_mol": 4.53}